# Calculated vibrations (gas phase, harmonic)

## C=CCS(=O)(=O)NC, C4H9NO2S

Harmonic vibrations (cm^-1): 64, 81, 122, 152, 204, 230, 318, 364, 405, 465, 488, 520, 584, 661, 773, 845, 903, 950, 960, 1026, 1098, 1106, 1151, 1159, 1191, 1226, 1272, 1322, 1393, 1442, 1447, 1464, 1470, 1510, 1527, 1691, 3028, 3063, 3119, 3124, 3144, 3163, 3184, 3241, 3584
Zero-point energy: 3.734 eV
Entropy at 298.15 K (vibrations below 60 cm^-1 counted as 60): 396.7 J/(mol K)
Rotational constants (GHz): 2.397, 1.520, 1.192

## C/N=C(/CCl)Oc1ccccc1, C9H10ClNO

Harmonic vibrations (cm^-1): 30, 39, 59, 78, 116, 148, 223, 277, 306, 396, 417, 423, 483, 531, 622, 639, 686, 705, 754, 775, 807, 844, 916, 918, 935, 983, 1004, 1020, 1043, 1061, 1093, 1116, 1150, 1172, 1183, 1203, 1255, 1264, 1315, 1319, 1348, 1442, 1476, 1490, 1495, 1509, 1528, 1641, 1645, 1744, 3034, 3102, 3113, 3140, 3182, 3191, 3192, 3199, 3210, 3217
Zero-point energy: 4.724 eV
Entropy at 298.15 K (vibrations below 60 cm^-1 counted as 60): 454.0 J/(mol K)
Rotational constants (GHz): 1.184, 0.595, 0.469

## CSc1ccc(-c2ccc(Cl)cc2)o1, C11H9ClOS

Harmonic vibrations (cm^-1): 29, 38, 67, 84, 111, 156, 182, 225, 277, 302, 326, 364, 411, 452, 492, 512, 551, 639, 642, 681, 720, 725, 748, 802, 837, 849, 869, 936, 956, 966, 977, 984, 995, 1033, 1034, 1079, 1122, 1124, 1153, 1198, 1228, 1296, 1312, 1328, 1352, 1374, 1438, 1474, 1492, 1511, 1547, 1606, 1628, 1654, 3054, 3152, 3156, 3192, 3204, 3214, 3218, 3258, 3273
Zero-point energy: 4.625 eV
Entropy at 298.15 K (vibrations below 60 cm^-1 counted as 60): 480.7 J/(mol K)
Rotational constants (GHz): 1.709, 0.206, 0.190

## S=C=NCCl, C2H2ClNS

Harmonic vibrations (cm^-1): 40, 72, 362, 449, 540, 710, 755, 959, 1175, 1255, 1336, 1501, 2081, 3105, 3166
Zero-point energy: 1.085 eV
Entropy at 298.15 K (vibrations below 60 cm^-1 counted as 60): 331.4 J/(mol K)
Rotational constants (GHz): 8.528, 1.441, 1.242

## CN(C)c1cc(CCO)cc2ncccc12, C13H16N2O

Harmonic vibrations (cm^-1): 34, 60, 82, 113, 130, 162, 187, 199, 245, 256, 306, 318, 335, 355, 365, 386, 428, 462, 471, 498, 539, 560, 594, 632, 668, 693, 770, 787, 832, 862, 878, 895, 899, 913, 957, 975, 1005, 1008, 1046, 1064, 1075, 1087, 1096, 1124, 1147, 1177, 1182, 1197, 1215, 1225, 1235, 1253, 1274, 1332, 1351, 1373, 1381, 1400, 1426, 1432, 1445, 1449, 1474, 1482, 1489, 1492, 1505, 1512, 1517, 1529, 1540, 1617, 1640, 1666, 2962, 2973, 3005, 3042, 3083, 3085, 3100, 3107, 3134, 3147, 3162, 3190, 3194, 3198, 3214, 3803
Zero-point energy: 7.359 eV
Entropy at 298.15 K (vibrations below 60 cm^-1 counted as 60): 500.3 J/(mol K)
Rotational constants (GHz): 0.652, 0.446, 0.296

## C1CC[C@]23CC[C@H]2CCSCC[C@@H]3C1, C13H22S

Harmonic vibrations (cm^-1): 86, 114, 126, 151, 183, 194, 231, 234, 271, 299, 329, 358, 387, 413, 456, 488, 539, 556, 579, 609, 656, 706, 727, 773, 787, 818, 849, 862, 891, 904, 912, 930, 944, 964, 974, 984, 992, 1021, 1041, 1055, 1069, 1094, 1105, 1109, 1154, 1158, 1178, 1193, 1204, 1210, 1227, 1235, 1242, 1263, 1271, 1275, 1292, 1303, 1315, 1326, 1333, 1349, 1359, 1366, 1377, 1385, 1386, 1400, 1412, 1416, 1464, 1473, 1480, 1482, 1489, 1490, 1495, 1506, 1507, 1518, 3002, 3005, 3016, 3020, 3021, 3023, 3030, 3040, 3045, 3049, 3053, 3054, 3062, 3064, 3069, 3072, 3077, 3084, 3092, 3106, 3110, 3124
Zero-point energy: 8.959 eV
Entropy at 298.15 K (vibrations below 60 cm^-1 counted as 60): 458.8 J/(mol K)
Rotational constants (GHz): 0.991, 0.522, 0.422